Conformers (calculated, gas phase, atoms numbered as in the SMILES, hydrogens last, machine-learned potential, ±0.1 kcal/mol):

**CCO[C@H]1CC[C@@H](F)C[C@@H](C(F)F)C1**

conformer,shape,ΔE (kcal/mol)
1,C1-C2-O3-C4 -179°; C2-O3-C4-C5 82°; C9-C10-C11-F12 67°,0.00
2,C1-C2-O3-C4 179°; C2-O3-C4-C5 70°; C9-C10-C11-F12 56°,0.30
3,C1-C2-O3-C4 -178°; C2-O3-C4-C5 152°; C9-C10-C11-F12 -62°,0.52
4,C1-C2-O3-C4 85°; C2-O3-C4-C5 81°; C9-C10-C11-F12 -174°,0.93
5,C1-C2-O3-C4 176°; C2-O3-C4-C5 150°; C9-C10-C11-F12 -54°,1.06

**CCO[C@H]1CC[C@H](F)CCN1CNc1nsc(CC)n1**

conformer,shape,ΔE (kcal/mol)
1,C1-C2-O3-C4 168°; C2-O3-C4-C5 82°; C10-N11-C12-N13 -64°; N11-C12-N13-C14 -109°; C12-N13-C14-N15 10°,0.00
2,C1-C2-O3-C4 165°; C2-O3-C4-C5 81°; C10-N11-C12-N13 -65°; N11-C12-N13-C14 -110°; C12-N13-C14-N15 -172°,0.53
3,C1-C2-O3-C4 178°; C2-O3-C4-C5 76°; C10-N11-C12-N13 -158°; N11-C12-N13-C14 -164°; C12-N13-C14-N15 16°,2.08
4,C1-C2-O3-C4 -74°; C2-O3-C4-C5 104°; C10-N11-C12-N13 -63°; N11-C12-N13-C14 -118°; C12-N13-C14-N15 6°,2.20
5,C1-C2-O3-C4 178°; C2-O3-C4-C5 72°; C10-N11-C12-N13 -158°; N11-C12-N13-C14 57°; C12-N13-C14-N15 -151°,2.41